# Tautomeric equilibria (computed, gas phase, 298.15 K, ±0.02 to 0.04 eV)

tautomer A: tautomer B, ΔH (A to B) (eV), ΔG (A to B) (eV)
CS(=O)(=O)C1CCCC1(S)NS(=O)(=O)c1nc(=O)c2ncsc2[nH]1: CS(=O)(=O)C1CCCC1(S)NS(=O)(=O)c1nc(O)c2ncsc2n1, -0.415, -0.406
CS(=O)(=O)C1CCCC1(S)NS(=O)(=O)c1nc2scnc2c(=O)[nH]1: CS(=O)(=O)C1CCCC1(S)NS(=O)(=O)c1nc(O)c2ncsc2n1, 0.137, 0.154
O=C1CC=CC=C1c1ccc([N+](=O)[O-])cc1: O=C1C=CC=CC1c1ccc([N+](=O)[O-])cc1, 0.162, 0.172
O=[N+]([O-])c1ccc(-c2ccccc2O)cc1: O=C1C=CC=CC1c1ccc([N+](=O)[O-])cc1, 0.957, 0.933
C=Cc1cc(C(=N)O)ccn1: C=Cc1cc(C(N)=O)ccn1, -0.489, -0.503